## Calculated enthalpies of homolysis (gas phase, 298.15 K, ±2 kJ/mol)

### FC(F)(F)c1coc(Cc2ccccc2)n1

{"bond": "C-H", "radicals_formed": "FC(F)(F)c1coc([CH]c2ccccc2)n1 + hydrogen atom ([H])", "enthalpy_of_homolysis_kj_per_mol": 337}
{"bond": "C-C", "radicals_formed": "[CH2]c1nc(C(F)(F)F)co1 + phenyl radical ([c]1ccccc1)", "enthalpy_of_homolysis_kj_per_mol": 383}
{"bond": "C-C", "radicals_formed": "FC(F)(F)c1co[c]n1 + benzyl radical ([CH2]c1ccccc1)", "enthalpy_of_homolysis_kj_per_mol": 427}
{"bond": "C-H", "radicals_formed": "FC(F)(F)c1coc(Cc2c[c]ccc2)n1 + hydrogen atom ([H])", "enthalpy_of_homolysis_kj_per_mol": 472}
{"bond": "C-H", "radicals_formed": "FC(F)(F)c1coc(Cc2[c]cccc2)n1 + hydrogen atom ([H])", "enthalpy_of_homolysis_kj_per_mol": 472}
{"bond": "C-H", "radicals_formed": "FC(F)(F)c1coc(Cc2cc[c]cc2)n1 + hydrogen atom ([H])", "enthalpy_of_homolysis_kj_per_mol": 473}
{"bond": "C-C", "radicals_formed": "F[C](F)F + [c]1coc(Cc2ccccc2)n1", "enthalpy_of_homolysis_kj_per_mol": 484}
{"bond": "C-F", "radicals_formed": "fluorine atom ([F]) + F[C](F)c1coc(Cc2ccccc2)n1", "enthalpy_of_homolysis_kj_per_mol": 507}
{"bond": "C-H", "radicals_formed": "FC(F)(F)c1[c]oc(Cc2ccccc2)n1 + hydrogen atom ([H])", "enthalpy_of_homolysis_kj_per_mol": 513}

### FC(F)(F)c1coc(Cl)n1

{"bond": "C-Cl", "radicals_formed": "FC(F)(F)c1co[c]n1 + chlorine atom ([Cl])", "enthalpy_of_homolysis_kj_per_mol": 418}
{"bond": "C-C", "radicals_formed": "F[C](F)F + Clc1n[c]co1", "enthalpy_of_homolysis_kj_per_mol": 480}
{"bond": "C-F", "radicals_formed": "fluorine atom ([F]) + F[C](F)c1coc(Cl)n1", "enthalpy_of_homolysis_kj_per_mol": 505}
{"bond": "C-H", "radicals_formed": "FC(F)(F)c1[c]oc(Cl)n1 + hydrogen atom ([H])", "enthalpy_of_homolysis_kj_per_mol": 516}

### FC(F)(F)c1cocn1

{"bond": "C-C", "radicals_formed": "F[C](F)F + [c]1cocn1", "enthalpy_of_homolysis_kj_per_mol": 481}
{"bond": "C-H", "radicals_formed": "FC(F)(F)c1co[c]n1 + hydrogen atom ([H])", "enthalpy_of_homolysis_kj_per_mol": 503}
{"bond": "C-H", "radicals_formed": "FC(F)(F)c1[c]ocn1 + hydrogen atom ([H])", "enthalpy_of_homolysis_kj_per_mol": 514}
{"bond": "C-F", "radicals_formed": "fluorine atom ([F]) + F[C](F)c1cocn1", "enthalpy_of_homolysis_kj_per_mol": 530}

### FC(F)(F)c1nc(C2CC2)co1

{"bond": "C-H", "radicals_formed": "FC(F)(F)c1nc([C]2CC2)co1 + hydrogen atom ([H])", "enthalpy_of_homolysis_kj_per_mol": 416}
{"bond": "C-H", "radicals_formed": "FC(F)(F)c1nc(C2[CH]C2)co1 + hydrogen atom ([H])", "enthalpy_of_homolysis_kj_per_mol": 455}
{"bond": "C-C", "radicals_formed": "F[C](F)F + [c]1nc(C2CC2)co1", "enthalpy_of_homolysis_kj_per_mol": 455}
{"bond": "C-F", "radicals_formed": "fluorine atom ([F]) + F[C](F)c1nc(C2CC2)co1", "enthalpy_of_homolysis_kj_per_mol": 484}
{"bond": "C-C", "radicals_formed": "FC(F)(F)c1n[c]co1 + [CH]1CC1", "enthalpy_of_homolysis_kj_per_mol": 503}
{"bond": "C-H", "radicals_formed": "FC(F)(F)c1nc(C2CC2)[c]o1 + hydrogen atom ([H])", "enthalpy_of_homolysis_kj_per_mol": 509}